Geometry and vibrations, calculated (gas phase, Å, at the energy minimum):

COC(=O)[C@@H]1CO[C@@H](C(=O)O)C1, C7H10O5:

22
COC(=O)[C@@H]1CO[C@@H](C(=O)O)C1
C -1.7173 1.5904 -2.9851
O -1.5329 0.9788 -1.7006
C -0.2548 0.8572 -1.3255
O 0.6796 1.2287 -1.9893
C -0.1246 0.1975 0.0216
C 0.7358 1.0143 0.9786
O 1.2348 0.0733 1.9378
C 1.1653 -1.2470 1.3934
C 0.2163 -2.1001 2.2340
O -0.0788 -3.2209 1.9279
O -0.2450 -1.4989 3.3347
C 0.6812 -1.1030 -0.0451
H -1.2444 0.9894 -3.7568
H -1.2832 2.5861 -2.9917
H -2.7892 1.6350 -3.1340
H -1.1127 0.0200 0.4428
H 1.5687 1.4661 0.4387
H 0.1848 1.7822 1.5160
H 2.1496 -1.7111 1.4507
H 0.1388 -0.6066 3.3295
H 1.5260 -0.9647 -0.7178
H 0.1021 -1.9665 -0.3599

Harmonic vibrations (cm^-1): 17, 49, 61, 96, 125, 155, 204, 250, 291, 313, 360, 378, 486, 554, 577, 676, 751, 758, 759, 790, 845, 910, 942, 958, 964, 1030, 1055, 1084, 1104, 1130, 1186, 1191, 1212, 1232, 1241, 1271, 1287, 1311, 1343, 1350, 1381, 1410, 1428, 1482, 1497, 1502, 1508, 1534, 1793, 1848, 3060, 3070, 3078, 3088, 3098, 3129, 3152, 3154, 3188, 3654
Zero-point energy: 110.6 kcal/mol
Entropy at 298.15 K (vibrations below 60 cm^-1 counted as 60): 452.4 J/(mol K)
Rotational constants (GHz): 2.062, 0.480, 0.450

C=CC/C=C/C(=O)OCC(=O)OC, C9H12O4:

25
C=CC/C=C/C(=O)OCC(=O)OC
C 0.3628 -3.8777 0.9544
C 0.4882 -4.2666 -0.3130
C 0.3379 -3.3720 -1.5137
C -0.2337 -2.0323 -1.1942
C 0.4130 -0.8777 -1.3593
C -0.2387 0.3956 -1.0042
O -1.3604 0.5331 -0.5868
O 0.5989 1.4376 -1.2207
C 0.0700 2.6894 -0.8325
C 0.0349 2.8209 0.6751
O 0.5139 2.0438 1.4528
O -0.5894 3.9556 1.0119
C -0.6650 4.1911 2.4237
H 0.4943 -4.5807 1.7637
H 0.1353 -2.8535 1.2173
H 0.7273 -5.3016 -0.5283
H 1.3063 -3.2590 -2.0068
H -0.3165 -3.8709 -2.2346
H -1.2397 -1.9976 -0.7904
H 1.4242 -0.8295 -1.7384
H -0.9332 2.8367 -1.2254
H 0.7376 3.4444 -1.2391
H -1.1774 5.1393 2.5330
H 0.3327 4.2390 2.8511
H -1.2231 3.3928 2.9046

Harmonic vibrations (cm^-1): 23, 32, 39, 81, 103, 114, 140, 146, 163, 183, 248, 286, 319, 348, 356, 397, 510, 555, 579, 587, 700, 733, 754, 858, 908, 918, 924, 945, 968, 1015, 1022, 1024, 1056, 1066, 1106, 1133, 1186, 1187, 1219, 1236, 1266, 1303, 1312, 1328, 1346, 1378, 1419, 1456, 1470, 1479, 1482, 1497, 1509, 1691, 1715, 1788, 1825, 3022, 3062, 3069, 3092, 3148, 3152, 3153, 3160, 3164, 3185, 3198, 3241
Zero-point energy: 125.9 kcal/mol
Entropy at 298.15 K (vibrations below 60 cm^-1 counted as 60): 503.1 J/(mol K)
Rotational constants (GHz): 1.796, 0.311, 0.283

O/N=C/[C@@H]1c2ncsc2C[C@@]1(Cl)Br, C7H6BrClN2OS:

19
O/N=C/[C@@H]1c2ncsc2C[C@@]1(Cl)Br
O 1.2519 -3.3007 -1.8144
N 0.3437 -2.2460 -1.7148
C 0.5858 -1.5398 -0.6832
C -0.2908 -0.3625 -0.4309
C 0.4217 0.9227 -0.1087
N 1.5804 1.4485 -0.6011
C 1.7778 2.6085 -0.0396
S 0.5758 3.1152 1.1041
C -0.2570 1.6575 0.8115
C -1.5202 0.9897 1.2551
C -1.2209 -0.4632 0.8149
Cl -0.3716 -1.2865 2.1503
Br -2.8434 -1.4412 0.4177
H 0.9739 -3.7407 -2.6207
H 1.4101 -1.7711 -0.0166
H -0.9314 -0.2324 -1.3065
H 2.6290 3.2382 -0.2451
H -1.7293 1.0378 2.3203
H -2.3854 1.3660 0.7075

Harmonic vibrations (cm^-1): 47, 51, 80, 132, 174, 191, 202, 233, 274, 299, 322, 348, 369, 416, 497, 516, 580, 590, 651, 685, 718, 745, 803, 840, 866, 930, 958, 984, 1011, 1023, 1076, 1186, 1196, 1226, 1247, 1272, 1276, 1310, 1326, 1407, 1432, 1452, 1487, 1559, 1698, 3056, 3060, 3132, 3155, 3233, 3842
Zero-point energy: 78.9 kcal/mol
Entropy at 298.15 K (vibrations below 60 cm^-1 counted as 60): 470.4 J/(mol K)
Rotational constants (GHz): 0.619, 0.364, 0.272

O/N=C/[C@@H]1c2ncsc2C[C@]1(Cl)Br, C7H6BrClN2OS:

19
O/N=C/[C@@H]1c2ncsc2C[C@]1(Cl)Br
O -0.2027 3.9652 0.1743
N 0.4482 2.7738 0.4970
C -0.2195 1.7705 0.0851
C 0.3395 0.4146 0.3451
C 0.2990 -0.5424 -0.8130
N 0.4731 -0.3347 -2.1500
C 0.3729 -1.4822 -2.7613
S 0.0664 -2.8587 -1.7513
C 0.0694 -1.8178 -0.4026
C -0.0845 -1.9192 1.0811
C -0.3900 -0.4412 1.4220
Cl 0.1110 -0.0126 3.0591
Br -2.3270 -0.1913 1.2776
H 0.3898 4.6303 0.5314
H -1.1550 1.8912 -0.4514
H 1.3675 0.5440 0.6952
H 0.4642 -1.6036 -3.8292
H -0.8748 -2.5787 1.4289
H 0.8525 -2.2072 1.5619

Harmonic vibrations (cm^-1): 45, 48, 77, 134, 176, 195, 206, 229, 279, 306, 324, 354, 380, 416, 496, 509, 554, 590, 620, 682, 739, 745, 804, 845, 867, 937, 961, 984, 1012, 1022, 1077, 1187, 1193, 1224, 1244, 1272, 1277, 1311, 1327, 1410, 1431, 1452, 1488, 1559, 1697, 3045, 3052, 3132, 3153, 3232, 3842
Zero-point energy: 78.8 kcal/mol
Entropy at 298.15 K (vibrations below 60 cm^-1 counted as 60): 469.5 J/(mol K)
Rotational constants (GHz): 0.592, 0.389, 0.309

O/N=C\[C@@H]1c2ncsc2C[C@@]1(Cl)Br, C7H6BrClN2OS:

19
O/N=C\[C@@H]1c2ncsc2C[C@@]1(Cl)Br
O -3.3050 0.3379 -0.3154
N -2.4618 1.1139 -1.1128
C -1.2317 0.8793 -0.8722
C -0.6932 -0.0676 0.1643
C 0.5825 0.4610 0.7530
N 0.7916 1.4507 1.6702
C 2.0758 1.5859 1.8461
S 3.0883 0.5319 0.9112
C 1.6807 -0.1438 0.2274
C 1.3345 -1.1920 -0.7800
C -0.1620 -1.4050 -0.4474
Cl -1.0702 -1.9610 -1.8541
Br -0.2814 -2.7691 0.9498
H -4.1753 0.6363 -0.5880
H -0.5419 1.4550 -1.4768
H -1.4661 -0.2718 0.8990
H 2.5170 2.2978 2.5257
H 1.4263 -0.8184 -1.8017
H 1.8918 -2.1211 -0.6983

Harmonic vibrations (cm^-1): 33, 45, 76, 132, 164, 191, 204, 238, 263, 315, 353, 378, 397, 449, 506, 524, 583, 641, 679, 700, 732, 749, 807, 834, 869, 886, 936, 967, 998, 1011, 1100, 1127, 1186, 1216, 1230, 1280, 1289, 1326, 1339, 1395, 1418, 1437, 1488, 1562, 1699, 3052, 3131, 3137, 3178, 3233, 3844
Zero-point energy: 79.1 kcal/mol
Entropy at 298.15 K (vibrations below 60 cm^-1 counted as 60): 467.4 J/(mol K)
Rotational constants (GHz): 0.603, 0.413, 0.310

O/N=C\[C@@H]1c2ncsc2C[C@]1(Cl)Br, C7H6BrClN2OS:

19
O/N=C\[C@@H]1c2ncsc2C[C@]1(Cl)Br
O 1.5111 -1.7336 -2.3804
N 0.1158 -1.8343 -2.3978
C -0.4288 -1.1343 -1.4814
C 0.2827 -0.3127 -0.4536
C -0.3529 -0.3227 0.9077
N -0.9771 -1.3233 1.5931
C -1.3433 -0.8597 2.7558
S -0.9492 0.7993 3.0719
C -0.2412 0.8834 1.5247
C 0.4758 1.8866 0.6798
C 0.3326 1.2216 -0.7105
Cl 1.6376 1.6838 -1.8036
Br -1.3683 1.8214 -1.4770
H 1.7640 -2.3209 -3.0960
H -1.5080 -1.1908 -1.4571
H 1.3185 -0.6533 -0.3924
H -1.8658 -1.4430 3.4974
H 1.5359 1.9419 0.9356
H 0.0606 2.8905 0.6839

Harmonic vibrations (cm^-1): 38, 49, 88, 134, 158, 194, 209, 222, 243, 314, 362, 381, 412, 460, 507, 554, 573, 596, 641, 685, 744, 760, 802, 845, 878, 896, 925, 958, 1005, 1020, 1073, 1168, 1191, 1224, 1248, 1275, 1292, 1321, 1341, 1399, 1415, 1433, 1487, 1558, 1706, 3051, 3064, 3133, 3202, 3233, 3844
Zero-point energy: 79.1 kcal/mol
Entropy at 298.15 K (vibrations below 60 cm^-1 counted as 60): 466.6 J/(mol K)
Rotational constants (GHz): 0.640, 0.396, 0.324